Calculated conformers of CC(=O)OCOC(=O)/C=C\CF (gas phase, atoms numbered as in the SMILES, hydrogens last, machine-learned potential, ±0.1 kcal/mol):

conformer: shape | relative energy (kcal/mol)
1: C1-C2-O4-C5 178°; C2-O4-C5-O6 -82°; O4-C5-O6-C7 -82°; C5-O6-C7-O8 -2°; O6-C7-C9-C10 -179° | 0.00
2: C1-C2-O4-C5 179°; C2-O4-C5-O6 -82°; O4-C5-O6-C7 -84°; C5-O6-C7-O8 -2°; O6-C7-C9-C10 179° | 0.01
3: C1-C2-O4-C5 -178°; C2-O4-C5-O6 82°; O4-C5-O6-C7 179°; C5-O6-C7-O8 -1°; O6-C7-C9-C10 178° | 0.86
4: C1-C2-O4-C5 178°; C2-O4-C5-O6 -179°; O4-C5-O6-C7 81°; C5-O6-C7-O8 2°; O6-C7-C9-C10 -179° | 0.93